## Reaction enthalpies from bond strengths, computed (gas phase, 298.15 K, bond dissociation enthalpies in kJ/mol, from a machine-learned potential, ±2 kJ/mol)

N#Cc1cc(S)on1 + water, O -> N#Cc1cc(O)on1 + hydrogen sulfide, S: ΔH 7.9 kJ/mol
  broken: C-S in N#Cc1cc(S)on1 393.5, O-H in water, O 496.4
  formed: C-O in N#Cc1cc(O)on1 501.5, S-H in hydrogen sulfide, S 380.5